# Calculated reaction enthalpies from bond strengths (gas phase, 298.15 K, bond dissociation enthalpies in kcal/mol, from a machine-learned potential, ±0.5 kcal/mol)

CSN1CCN(F)CC1 + C (methane) → CSC (dimethyl sulfide) + FN1CCNCC1: ΔH 0.6 kcal/mol
  broken: S-N in CSN1CCN(F)CC1 61.9, C-H in C (methane) 104.7
  formed: S-C in CSC (dimethyl sulfide) 72.8, N-H in FN1CCNCC1 93.2

Cc1coc(C#N)n1 + ClCl (chlorine) → N#Cc1nc(CCl)co1 + Cl (hydrogen chloride): ΔH -24.3 kcal/mol
  broken: C-H in Cc1coc(C#N)n1 92.3, Cl-Cl in ClCl (chlorine) 57.8
  formed: C-Cl in N#Cc1nc(CCl)co1 71.4, H-Cl in Cl (hydrogen chloride) 103.0